Calculated forces (eV/Å, ±0.009) and positions (Å), distorted molecules. Atoms in the order of the SMILES, hydrogens last

C/C(=C/CN)P(C)C

Energy above the relaxed shape: 2.89 eV

C1: force (-0.83, -9.42, -6.61); at (-1.77, 0.85, -0.35)
C2: force (1.42, 6.03, -0.23); at (-0.58, -0.13, -0.16)
C3: force (-4.64, -2.61, 1.74); at (-0.65, -1.39, 0.04)
C4: force (3.58, -2.97, -3.97); at (0.34, -2.28, 0.55)
N5: force (-0.29, -2.60, 7.00); at (0.31, -3.54, -0.39)
P6: force (-2.06, -0.15, 0.63); at (1.18, 0.77, -0.10)
C7: force (3.90, -1.50, -2.59); at (0.78, 2.19, -1.17)
C8: force (-1.69, -0.90, 1.36); at (0.88, 1.67, 1.50)
H9: force (-0.35, 5.71, 4.45); at (-1.81, 1.63, 0.19)
H10: force (-0.11, 0.46, 0.67); at (-1.69, 1.11, -1.43)
H11: force (2.10, 1.79, 0.81); at (-2.77, 0.17, -0.42)
H12: force (2.64, 0.38, -0.43); at (-1.79, -1.77, 0.14)
H13: force (-0.65, -0.55, 1.70); at (0.23, -2.58, 1.54)
H14: force (-1.18, 1.08, 0.63); at (1.43, -2.03, 0.39)
H15: force (1.28, 1.04, -4.18); at (0.44, -3.22, -1.25)
H16: force (-1.62, 2.28, -1.56); at (1.00, -4.30, -0.01)
H17: force (-2.07, 1.61, 0.79); at (-0.05, 2.77, -1.05)
H18: force (-0.72, 0.15, 1.14); at (1.72, 2.75, -1.40)
H19: force (-0.73, -0.37, -0.01); at (0.76, 1.78, -2.19)
H20: force (1.18, -1.26, -0.10); at (-0.09, 2.29, 1.53)
H21: force (-0.30, 1.05, -1.33); at (0.94, 0.95, 2.40)
H22: force (1.16, 0.77, 0.08); at (1.64, 2.39, 1.64)

C=C[C@H](C=O)N/C=C/C

Energy above the relaxed shape: 0.69 eV

C1: force (-2.81, 0.29, -0.89); at (-1.24, 1.88, -0.70)
C2: force (2.11, -0.82, 1.38); at (-1.74, 0.94, 0.09)
C3: force (-1.25, 0.79, 1.19); at (-0.81, 0.15, 1.03)
C4: force (-3.50, -0.90, -3.64); at (-1.23, 0.42, 2.50)
O5: force (2.72, 0.90, 2.97); at (-0.52, 0.70, 3.37)
N6: force (1.78, -0.62, -0.71); at (0.55, 0.46, 0.96)
C7: force (-1.30, -1.07, -1.58); at (1.34, -0.26, 0.02)
C8: force (4.40, 1.56, 2.09); at (0.83, -0.99, -1.06)
C9: force (-2.85, -1.52, 3.18); at (1.82, -1.65, -2.06)
H10: force (1.80, 0.34, -0.01); at (-0.24, 2.13, -0.72)
H11: force (0.55, 0.02, 0.16); at (-1.95, 2.39, -1.35)
H12: force (-1.00, -0.10, -0.21); at (-2.76, 0.67, 0.15)
H13: force (0.15, -0.38, -0.24); at (-1.05, -0.91, 0.91)
H14: force (0.34, -0.03, 0.05); at (-2.34, 0.35, 2.65)
H15: force (-0.45, -0.02, -0.53); at (1.01, 0.55, 1.88)
H16: force (-0.35, 0.09, -0.03); at (2.42, -0.22, 0.19)
H17: force (-2.02, -0.17, -0.52); at (-0.18, -1.00, -1.24)
H18: force (1.35, 0.23, 0.35); at (2.82, -1.52, -1.75)
H19: force (-0.18, 0.87, -2.62); at (1.64, -1.27, -2.99)
H20: force (0.51, 0.53, -0.38); at (1.56, -2.73, -2.03)

CC(=O)Oc1ncccc1[Si](C)(C)C

Energy above the relaxed shape: 0.35 eV

C1: force (1.97, -0.29, 0.41); at (-3.08, -1.58, 1.44)
C2: force (0.73, -2.32, 1.40); at (-2.47, -0.68, 0.37)
O3: force (-0.73, 1.99, -0.93); at (-2.92, 0.34, 0.01)
O4: force (-0.69, -0.48, 0.70); at (-1.28, -1.22, -0.08)
C5: force (-0.41, 0.51, -1.66); at (-0.73, -0.61, -1.16)
N6: force (0.30, 0.48, 0.06); at (-1.33, -0.81, -2.33)
C7: force (-1.14, -1.95, 1.31); at (-0.80, -0.17, -3.41)
C8: force (1.46, 1.47, -0.02); at (0.32, 0.57, -3.34)
C9: force (-0.48, -0.45, 0.30); at (0.94, 0.79, -2.11)
C10: force (1.40, 0.60, 0.21); at (0.39, 0.19, -0.96)
Si11: force (-0.63, 1.13, -0.49); at (1.19, 0.39, 0.75)
C12: force (0.36, -0.23, -0.45); at (2.58, 1.64, 0.56)
C13: force (2.13, -0.62, 0.63); at (-0.10, 1.10, 1.95)
C14: force (0.81, 0.66, -0.11); at (1.84, -1.24, 1.32)
H15: force (-0.59, 0.32, 0.20); at (-3.86, -1.07, 1.95)
H16: force (-0.83, 0.45, -0.92); at (-2.29, -1.90, 2.19)
H17: force (-0.27, -0.31, -0.18); at (-3.42, -2.48, 0.97)
H18: force (-0.43, 0.06, -0.77); at (-1.28, -0.41, -4.32)
H19: force (-0.04, -0.06, 0.00); at (0.72, 1.03, -4.24)
H20: force (-0.05, -0.10, 0.15); at (1.81, 1.42, -2.07)
H21: force (0.04, -0.04, 0.04); at (3.08, 1.80, 1.52)
H22: force (-0.37, 0.03, 0.44); at (3.35, 1.31, -0.16)
H23: force (-0.22, -0.16, 0.10); at (2.27, 2.63, 0.21)
H24: force (-0.83, 1.19, -0.82); at (-0.65, 1.90, 1.56)
H25: force (-0.50, -0.55, 0.37); at (-0.78, 0.35, 2.28)
H26: force (-0.34, -0.32, -0.28); at (0.45, 1.49, 2.83)
H27: force (-0.51, -0.75, -0.03); at (1.04, -1.95, 1.35)
H28: force (0.11, -0.13, 0.07); at (2.25, -1.13, 2.32)
H29: force (-0.27, -0.12, 0.27); at (2.64, -1.56, 0.63)

C#CCCCCC1CCC1

Energy above the relaxed shape: 5.61 eV

C1: force (2.63, -14.76, 9.98); at (2.12, 3.76, 0.31)
C2: force (-2.01, 6.95, -5.07); at (2.47, 2.63, 1.00)
C3: force (-6.33, 1.71, -2.99); at (2.79, 1.32, 1.67)
C4: force (0.51, 6.13, -2.53); at (1.41, 0.48, 1.82)
C5: force (-4.02, 5.32, -4.43); at (0.98, -0.09, 0.57)
C6: force (1.38, -3.22, 0.65); at (-0.38, -0.77, 0.59)
C7: force (3.37, -0.27, -1.33); at (-0.92, -1.32, -0.71)
C8: force (-4.20, 7.63, 2.06); at (-2.16, -2.12, -0.82)
C9: force (1.23, -3.89, -2.25); at (-2.54, -1.19, -2.06)
C10: force (4.40, -7.23, -4.26); at (-1.48, -0.22, -1.65)
H11: force (-0.14, 6.64, -4.98); at (2.13, 4.48, -0.27)
H12: force (2.08, 0.73, 4.70); at (3.04, 1.61, 2.57)
H13: force (2.51, -1.66, -1.52); at (3.43, 0.79, 1.10)
H14: force (1.40, -5.01, 4.81); at (1.66, -0.30, 2.31)
H15: force (0.42, -0.82, 0.25); at (0.66, 1.17, 2.23)
H16: force (0.91, -1.54, -0.52); at (1.74, -0.45, -0.05)
H17: force (1.02, -2.23, 1.67); at (0.67, 0.93, -0.17)
H18: force (-0.31, -0.39, -0.19); at (-0.22, -1.59, 1.31)
H19: force (-0.33, 1.29, 0.32); at (-1.20, -0.26, 1.06)
H20: force (-0.43, 1.10, 1.10); at (-0.16, -1.91, -1.34)
H21: force (-0.29, -3.06, 0.20); at (-2.29, -3.11, -0.70)
H22: force (1.30, -2.69, -1.25); at (-2.87, -1.41, -0.02)
H23: force (-0.51, 1.16, 0.87); at (-2.21, -1.80, -2.98)
H24: force (-1.02, 0.08, 0.16); at (-3.52, -0.83, -2.25)
H25: force (-0.23, 0.50, -0.25); at (-0.75, 0.05, -2.39)
H26: force (-3.35, 7.54, 4.79); at (-1.84, 0.49, -1.19)

O=CN(CCO)CC(F)(F)F

Energy above the relaxed shape: 2.82 eV

O1: force (0.31, 0.06, -0.49); at (-0.92, -1.01, 2.35)
C2: force (-1.37, 3.32, -0.50); at (-0.12, -1.23, 1.46)
N3: force (-10.36, 3.81, 11.79); at (0.17, -0.33, 0.40)
C4: force (6.93, 1.02, 0.74); at (-0.74, 0.97, 0.43)
C5: force (-3.11, 2.49, -3.93); at (-1.98, 0.77, -0.18)
O6: force (-0.70, -0.02, 0.95); at (-1.78, 0.41, -1.61)
C7: force (11.29, -6.53, -9.48); at (0.89, -0.56, -0.54)
C8: force (-3.51, 2.79, 1.65); at (2.43, -0.13, -0.39)
F9: force (1.10, -0.96, -1.44); at (3.23, -0.38, -1.34)
F10: force (0.41, 0.64, -0.40); at (2.36, 1.23, -0.25)
F11: force (0.57, -1.18, 0.45); at (2.91, -0.51, 0.78)
H12: force (1.66, -2.64, -0.28); at (0.43, -2.08, 1.40)
H13: force (-1.91, -1.83, 0.90); at (-0.03, 1.79, -0.09)
H14: force (-0.02, -0.55, -0.45); at (-0.84, 1.32, 1.48)
H15: force (0.71, -1.48, -0.01); at (-2.54, 1.78, -0.15)
H16: force (-1.07, -1.56, 0.86); at (-2.57, 0.07, 0.30)
H17: force (0.74, 0.25, 0.58); at (-2.64, 0.19, -2.01)
H18: force (-0.55, 0.77, -1.25); at (0.58, -0.30, -1.51)
H19: force (-1.11, 1.60, 0.30); at (1.16, -1.72, -0.68)

C=C[C@H](N/C=C/c1ccncc1)C(C)C

Energy above the relaxed shape: 0.99 eV

C1: force (-0.03, 0.76, 1.13); at (-2.29, -0.74, 1.44)
C2: force (2.58, 0.00, 1.95); at (-1.87, -1.21, 0.28)
C3: force (-2.11, -1.96, -2.22); at (-0.39, -1.53, 0.03)
N4: force (1.27, 3.56, 0.48); at (0.04, -0.86, -1.16)
C5: force (-0.49, -3.88, -1.24); at (0.27, 0.57, -1.14)
C6: force (-0.10, 3.28, 1.33); at (0.28, 1.29, -0.04)
C7: force (1.53, -2.79, -2.86); at (0.54, 2.79, -0.11)
C8: force (-1.82, -0.44, 4.22); at (0.23, 3.60, 0.91)
C9: force (0.47, 3.31, -0.76); at (0.51, 4.92, 0.88)
N10: force (-0.93, 0.13, 2.46); at (1.11, 5.56, -0.19)
C11: force (0.20, -1.62, -0.42); at (1.46, 4.78, -1.17)
C12: force (-0.69, -0.46, 0.21); at (1.25, 3.40, -1.20)
C13: force (1.17, 1.15, 1.34); at (-0.20, -3.07, -0.24)
C14: force (-1.06, -0.76, -0.18); at (-0.70, -3.89, 0.91)
C15: force (0.53, 2.75, -0.94); at (1.27, -3.40, -0.48)
H16: force (0.27, -0.15, -0.09); at (-3.33, -0.50, 1.64)
H17: force (-0.62, -0.31, -0.70); at (-1.57, -0.51, 2.26)
H18: force (-1.52, -0.43, -1.82); at (-2.51, -1.42, -0.50)
H19: force (1.00, 0.71, 1.40); at (0.20, -1.29, 0.85)
H20: force (-0.35, -0.53, -0.52); at (-0.15, -1.22, -2.05)
H21: force (0.07, 0.12, 0.01); at (0.46, 0.97, -2.12)
H22: force (0.26, 0.02, -0.39); at (-0.06, 0.92, 0.93)
H23: force (0.76, 0.74, -1.67); at (-0.26, 3.16, 1.86)
H24: force (0.22, -0.99, -0.63); at (0.24, 5.64, 1.70)
H25: force (0.22, 0.31, -0.68); at (2.02, 5.24, -1.95)
H26: force (-0.06, 0.15, 0.45); at (1.57, 2.83, -2.07)
H27: force (-0.98, -0.37, -1.42); at (-0.73, -3.31, -1.11)
H28: force (-0.12, 0.51, 0.34); at (-0.51, -4.96, 0.69)
H29: force (0.63, -0.13, -0.07); at (-1.78, -3.76, 1.08)
H30: force (0.23, -0.04, 0.45); at (-0.18, -3.62, 1.81)
H31: force (-0.24, -0.31, -0.25); at (1.89, -3.11, 0.39)
H32: force (0.26, -1.47, -0.13); at (1.39, -4.42, -0.72)
H33: force (-0.56, -0.85, 1.24); at (1.69, -2.80, -1.37)

C/C=C(\O)CCCl

Energy above the relaxed shape: 0.98 eV

C1: force (-0.48, -2.80, -1.89); at (-0.95, -1.72, 1.58)
C2: force (-0.17, -0.42, 0.04); at (-0.96, -0.56, 0.63)
C3: force (0.16, 0.04, 0.00); at (0.09, 0.21, 0.32)
O4: force (-0.05, 0.00, -0.03); at (1.35, 0.05, 0.82)
C5: force (-0.01, 0.04, 0.02); at (0.04, 1.35, -0.64)
C6: force (0.00, -0.01, -0.02); at (0.98, 1.19, -1.82)
Cl7: force (0.00, 0.01, 0.01); at (0.50, -0.19, -2.85)
H8: force (-0.06, -0.29, -0.19); at (-1.76, -1.62, 2.30)
H9: force (0.58, 3.75, 2.16); at (-1.14, -2.94, 0.89)
H10: force (0.00, -0.25, -0.14); at (-0.03, -1.80, 2.15)
H11: force (0.01, -0.01, 0.02); at (-1.89, -0.32, 0.13)
H12: force (0.02, -0.02, 0.00); at (1.38, -0.73, 1.37)
H13: force (0.00, 0.00, 0.00); at (-0.98, 1.49, -0.99)
H14: force (-0.01, -0.01, 0.00); at (0.35, 2.26, -0.11)
H15: force (0.01, 0.00, 0.00); at (2.00, 0.99, -1.48)
H16: force (0.00, -0.01, 0.02); at (0.97, 2.07, -2.45)